**Calculated conformers (gas phase, atoms numbered as in the SMILES, hydrogens last, ±0.4 kJ/mol)**

C=NOC(=O)COC(C)=O:

conformer: shape | relative energy (kJ/mol)
1: C1-N2-O3-C4 179°; N2-O3-C4-O5 179°; O3-C4-C6-O7 179°; C4-C6-O7-C8 76°; C6-O7-C8-C9 -174° | 0.00
2: C1-N2-O3-C4 -174°; N2-O3-C4-O5 3°; O3-C4-C6-O7 -173°; C4-C6-O7-C8 72°; C6-O7-C8-C9 -175° | 2.90
3: C1-N2-O3-C4 173°; N2-O3-C4-O5 0°; O3-C4-C6-O7 10°; C4-C6-O7-C8 73°; C6-O7-C8-C9 -179° | 7.42
4: C1-N2-O3-C4 180°; N2-O3-C4-O5 -180°; O3-C4-C6-O7 180°; C4-C6-O7-C8 -180°; C6-O7-C8-C9 180° | 8.64
5: C1-N2-O3-C4 -180°; N2-O3-C4-O5 0°; O3-C4-C6-O7 180°; C4-C6-O7-C8 -180°; C6-O7-C8-C9 -180° | 10.72

O=S(=O)(c1cccnn1)[C@@H]1CCOC1:

1: O1-S2-C4-C5 98°; O1-S2-C10-C11 -75° | 0.00
2: O1-S2-C4-C5 30°; O1-S2-C10-C11 46° | 0.97
3: O1-S2-C4-C5 -2°; O1-S2-C10-C11 175° | 1.51
4: O1-S2-C4-C5 -84°; O1-S2-C10-C11 68° | 1.97
5: O1-S2-C4-C5 90°; O1-S2-C10-C11 -70° | 2.77

CN/C=C/c1c(Cl)cc2nnoc2c1Cl:

1: C1-N2-C3-C4 -8°; C3-C4-C5-C6 144° | 0.00
2: C1-N2-C3-C4 157°; C3-C4-C5-C6 -146° | 8.25
3: C1-N2-C3-C4 156°; C3-C4-C5-C6 38° | 9.84

CN/C=C\c1c(Cl)cc2nnoc2c1Cl:

1: C1-N2-C3-C4 155°; C3-C4-C5-C6 128° | 0.00
2: C1-N2-C3-C4 153°; C3-C4-C5-C6 -57° | 1.64
3: C1-N2-C3-C4 -24°; C3-C4-C5-C6 129° | 4.11
4: C1-N2-C3-C4 157°; C3-C4-C5-C6 58° | 4.88

CN(C)C/C(=N/O)Oc1ccccc1:

1: C1-N2-C4-C5 164°; N2-C4-C5-N6 117°; C5-N6-O7-H23 -180°; C4-C5-O8-C9 -32°; C5-O8-C9-C10 116° | 0.00
2: C1-N2-C4-C5 166°; N2-C4-C5-N6 118°; C5-N6-O7-H23 0°; C4-C5-O8-C9 -38°; C5-O8-C9-C10 118° | 0.26
3: C1-N2-C4-C5 158°; N2-C4-C5-N6 106°; C5-N6-O7-H23 -180°; C4-C5-O8-C9 128°; C5-O8-C9-C10 145° | 2.62
4: C1-N2-C4-C5 70°; N2-C4-C5-N6 102°; C5-N6-O7-H23 2°; C4-C5-O8-C9 -58°; C5-O8-C9-C10 146° | 4.84
5: C1-N2-C4-C5 -67°; N2-C4-C5-N6 -105°; C5-N6-O7-H23 180°; C4-C5-O8-C9 113°; C5-O8-C9-C10 -6° | 6.92

CN(C)C/C(=N\O)Oc1ccccc1:

1: C1-N2-C4-C5 63°; N2-C4-C5-N6 -96°; C5-N6-O7-H23 -177°; C4-C5-O8-C9 -176°; C5-O8-C9-C10 -102° | 0.00
2: C1-N2-C4-C5 -171°; N2-C4-C5-N6 47°; C5-N6-O7-H23 -24°; C4-C5-O8-C9 -176°; C5-O8-C9-C10 -116°; hydrogen bond O7-H···N2 1.85 Å | 1.07
3: C1-N2-C4-C5 -71°; N2-C4-C5-N6 103°; C5-N6-O7-H23 179°; C4-C5-O8-C9 173°; C5-O8-C9-C10 100° | 1.24
4: C1-N2-C4-C5 -167°; N2-C4-C5-N6 88°; C5-N6-O7-H23 179°; C4-C5-O8-C9 175°; C5-O8-C9-C10 110° | 4.81